Bond dissociation enthalpy by substituent, calculated (gas phase, 298.15 K, from a machine-learned potential, ±0.5 kcal/mol):

substituent      molecule                       product                                 bond dissociation enthalpy (kcal/mol)
isopropyl        CC(C)N1CCN(S(C)(=O)=O)CC1      CC(C)N1[CH]CN(S(C)(=O)=O)CC1 + [H]      92.6
vinyl            C=CN1CCN(S(C)(=O)=O)CC1        C=CN1[CH]CN(S(C)(=O)=O)CC1 + [H]        93.1
H                CS(=O)(=O)N1CCNCC1             CS(=O)(=O)N1C[CH]NCC1 + [H]             93.6
ethyl            CCN1CCN(S(C)(=O)=O)CC1         CCN1[CH]CN(S(C)(=O)=O)CC1 + [H]         93.6
aminomethyl      CS(=O)(=O)N1CCN(CN)CC1         CS(=O)(=O)N1C[CH]N(CN)CC1 + [H]         93.7
methyl           CN1CCN(S(C)(=O)=O)CC1          CN1[CH]CN(S(C)(=O)=O)CC1 + [H]          93.7
benzyl           CS(=O)(=O)N1CCN(Cc2ccccc2)CC1  CS(=O)(=O)N1C[CH]N(Cc2ccccc2)CC1 + [H]  93.8
carbamoyl        CS(=O)(=O)N1CCN(C(N)=O)CC1     CS(=O)(=O)N1C[CH]N(C(N)=O)CC1 + [H]     93.9
phenyl           CS(=O)(=O)N1CCN(c2ccccc2)CC1   CS(=O)(=O)N1C[CH]N(c2ccccc2)CC1 + [H]   94.2
methylthio       CSN1CCN(S(C)(=O)=O)CC1         CSN1[CH]CN(S(C)(=O)=O)CC1 + [H]         94.4
amino            CS(=O)(=O)N1CCN(N)CC1          CS(=O)(=O)N1C[CH]N(N)CC1 + [H]          94.4
acetyl           CC(=O)N1CCN(S(C)(=O)=O)CC1     CC(=O)N1[CH]CN(S(C)(=O)=O)CC1 + [H]     94.6
dimethylamino    CN(C)N1CCN(S(C)(=O)=O)CC1      CN(C)N1[CH]CN(S(C)(=O)=O)CC1 + [H]      94.8
methoxycarbonyl  COC(=O)N1CCN(S(C)(=O)=O)CC1    COC(=O)N1[CH]CN(S(C)(=O)=O)CC1 + [H]    94.9
carboxy          CS(=O)(=O)N1CCN(C(=O)O)CC1     CS(=O)(=O)N1C[CH]N(C(=O)O)CC1 + [H]     95.7
mercapto         CS(=O)(=O)N1CCN(S)CC1          CS(=O)(=O)N1C[CH]N(S)CC1 + [H]          96.3
formyl           CS(=O)(=O)N1CCN(C=O)CC1        CS(=O)(=O)N1C[CH]N(C=O)CC1 + [H]        96.7
methoxy          CON1CCN(S(C)(=O)=O)CC1         CON1[CH]CN(S(C)(=O)=O)CC1 + [H]         96.7
acetoxy          CC(=O)ON1CCN(S(C)(=O)=O)CC1    CC(=O)ON1[CH]CN(S(C)(=O)=O)CC1 + [H]    96.9
hydroxy          CS(=O)(=O)N1CCN(O)CC1          CS(=O)(=O)N1C[CH]N(O)CC1 + [H]          97.0